Enthalpies of homolysis, calculated (isolated molecules, 298.15 K, ±0.5 kcal/mol):

**COC1CCC(F)C1=O**

bond: radicals formed, enthalpy of homolysis (kcal/mol)
C-O: methyl radical ([CH3]) + [O]C1CCC(F)C1=O, 82.0
C-O: methoxy radical (C[O]) + O=C1[CH]CCC1F, 74.8
C-F: COC1CC[CH]C1=O + fluorine atom ([F]), 100.0
C-H: [CH2]OC1CCC(F)C1=O + hydrogen atom ([H]), 97.2
C-H: CO[C]1CCC(F)C1=O + hydrogen atom ([H]), 77.9
C-H: COC1[CH]CC(F)C1=O + hydrogen atom ([H]), 99.6
C-H: COC1C[CH]C(F)C1=O + hydrogen atom ([H]), 99.2
C-H: COC1CC[C](F)C1=O + hydrogen atom ([H]), 86.5

**COC1CCCC1=O**

C-O: methyl radical ([CH3]) + [O]C1CCCC1=O, 80.7
C-O: methoxy radical (C[O]) + O=C1[CH]CCC1, 76.3
C-H: [CH2]OC1CCCC1=O + hydrogen atom ([H]), 97.1
C-H: CO[C]1CCCC1=O + hydrogen atom ([H]), 80.5
C-H: COC1[CH]CCC1=O + hydrogen atom ([H]), 100.0
C-H: COC1C[CH]CC1=O + hydrogen atom ([H]), 98.7
C-H: COC1CC[CH]C1=O + hydrogen atom ([H]), 90.9

**COCC1CCCC1=O**

C-O: methyl radical ([CH3]) + [O]CC1CCCC1=O, 84.1
C-O: methoxy radical (C[O]) + [CH2]C1CCCC1=O, 86.2
C-C: [CH2]OC + O=C1[CH]CCC1, 78.9
C-H: [CH2]OCC1CCCC1=O + hydrogen atom ([H]), 96.5
C-H: CO[CH]C1CCCC1=O + hydrogen atom ([H]), 95.4
C-H: COC[C]1CCCC1=O + hydrogen atom ([H]), 89.6
C-H: COCC1[CH]CCC1=O + hydrogen atom ([H]), 99.1
C-H: COCC1C[CH]CC1=O + hydrogen atom ([H]), 98.6
C-H: COCC1CC[CH]C1=O + hydrogen atom ([H]), 91.6

**CP(C)C1CCCC1=O**

C-P: methyl radical ([CH3]) + C[P]C1CCCC1=O, 73.1
C-P: C[P]C + O=C1[CH]CCC1, 65.3
C-H: [CH2]P(C)C1CCCC1=O + hydrogen atom ([H]), 97.7
C-H: CP(C)[C]1CCCC1=O + hydrogen atom ([H]), 85.8
C-H: CP(C)C1[CH]CCC1=O + hydrogen atom ([H]), 97.0
C-H: CP(C)C1C[CH]CC1=O + hydrogen atom ([H]), 97.6
C-H: CP(C)C1CC[CH]C1=O + hydrogen atom ([H]), 91.6

**CSC1CCCC1=O**

C-S: methyl radical ([CH3]) + O=C1CCCC1[S], 75.5
C-S: C[S] + O=C1[CH]CCC1, 65.7
C-H: [CH2]SC1CCCC1=O + hydrogen atom ([H]), 94.8
C-H: CS[C]1CCCC1=O + hydrogen atom ([H]), 81.7
C-H: CSC1[CH]CCC1=O + hydrogen atom ([H]), 98.0
C-H: CSC1C[CH]CC1=O + hydrogen atom ([H]), 98.5
C-H: CSC1CC[CH]C1=O + hydrogen atom ([H]), 91.5

**NC(=O)C1CCCC1=O**

C-N: amino radical ([NH2]) + O=[C]C1CCCC1=O, 103.1
C-C: N[C]=O + O=C1[CH]CCC1, 81.2
N-H: [NH]C(=O)C1CCCC1=O + hydrogen atom ([H]), 114.0
C-H: NC(=O)[C]1CCCC1=O + hydrogen atom ([H]), 86.7
C-H: NC(=O)C1[CH]CCC1=O + hydrogen atom ([H]), 99.7
C-H: NC(=O)C1C[CH]CC1=O + hydrogen atom ([H]), 98.8
C-H: NC(=O)C1CC[CH]C1=O + hydrogen atom ([H]), 91.2

**NC1CCCC1=O**

C-N: amino radical ([NH2]) + O=C1[CH]CCC1, 78.6
N-H: [NH]C1CCCC1=O + hydrogen atom ([H]), 100.0
C-H: N[C]1CCCC1=O + hydrogen atom ([H]), 75.1
C-H: NC1[CH]CCC1=O + hydrogen atom ([H]), 99.5
C-H: NC1C[CH]CC1=O + hydrogen atom ([H]), 98.5
C-H: NC1CC[CH]C1=O + hydrogen atom ([H]), 91.6

**O=C(O)C1CCCC1=O**

C-O: O=[C]C1CCCC1=O + hydroxyl radical ([OH]), 110.6
C-C: O=[C]O + O=C1[CH]CCC1, 83.5
O-H: [O]C(=O)C1CCCC1=O + hydrogen atom ([H]), 111.2
C-H: O=C(O)[C]1CCCC1=O + hydrogen atom ([H]), 86.7
C-H: O=C(O)C1[CH]CCC1=O + hydrogen atom ([H]), 100.6
C-H: O=C(O)C1C[CH]CC1=O + hydrogen atom ([H]), 98.8
C-H: O=C(O)C1CC[CH]C1=O + hydrogen atom ([H]), 91.0